## Isomers of C12H18O3S (calculated, gas phase, 298.15 K, ±3 kJ/mol)

isomer: relative enthalpy (kJ/mol)
C[C@@H](CCCc1ccccc1)OS(C)(=O)=O: 0.0
COC(C[S@@](C)=O)(OC)c1ccc(C)cc1: 141.8